One bond to hydrogen stretched or pressed: calculated positions (Å) and forces (eV/Å, ±0.009); atoms in the order of the SMILES, hydrogens last

molecule,bond,relaxed length (Å),length (Å),"force on H, away from its neighbour (eV/Å)",energy above the relaxed shape (eV)
CC(=O)C[C@H](O)C(F)(F)F,C5–H16,1.093,1.422,-4.280,0.956
CC(=O)C[SiH3],Si5–H11,1.477,1.624,-1.944,0.160

# CC(=O)C[C@H](O)C(F)(F)F

17
positions, forces
C -2.511 -0.786 0.597 0.015 -0.017 -0.012
C -1.095 -0.362 0.865 -0.032 -0.007 0.083
O -0.661 -0.246 1.994 -0.029 0.023 -0.037
C -0.234 -0.069 -0.343 0.164 -0.271 0.197
C 1.202 0.231 0.054 1.328 -2.363 1.819
O 1.302 1.381 0.849 0.060 -0.528 -0.175
C 2.058 0.478 -1.175 0.249 -0.382 0.198
F 1.612 1.505 -1.899 -0.054 0.015 0.035
F 3.322 0.725 -0.852 -0.004 0.043 -0.031
F 2.044 -0.606 -1.966 -0.021 0.059 -0.027
H -3.029 0.005 0.055 -0.008 0.001 -0.007
H -3.021 -0.988 1.534 0.005 0.007 -0.009
H -2.524 -1.673 -0.037 0.000 0.009 0.013
H -0.285 -0.917 -1.029 0.021 0.020 0.021
H -0.659 0.791 -0.867 0.036 0.050 0.005
H 1.768 -0.899 0.705 -1.687 3.353 -2.060
H 0.841 1.169 1.668 -0.043 -0.012 -0.013

# CC(=O)C[SiH3]

13
positions, forces
C -1.702 -0.224 0.709 -0.002 -0.006 -0.019
C -0.898 0.512 -0.333 -0.007 -0.021 0.034
O -1.173 1.641 -0.676 0.001 0.022 -0.011
C 0.287 -0.217 -0.909 -0.010 -0.053 0.077
Si 1.845 0.116 0.095 -0.285 -0.512 1.700
H -2.210 -1.068 0.241 0.004 0.008 0.002
H -2.433 0.444 1.151 -0.011 0.007 0.002
H -1.046 -0.628 1.480 0.006 -0.003 -0.004
H 0.115 -1.295 -0.920 0.007 0.011 0.001
H 0.459 0.133 -1.925 0.024 0.020 -0.019
H 1.603 -0.345 1.633 0.292 0.554 -1.840
H 2.963 -0.663 -0.468 -0.010 -0.009 0.037
H 2.168 1.552 0.062 -0.008 -0.018 0.040